**(Na2O)2 clusters (±0.05 eV), calculated**

| isomer | shape | neighbours per atom | relative energy (eV) |
| --- | --- | --- | --- |
| A | flat | 2.0 | 0.0 |
| B | long | 2.3 | 0.2 |
| C | long | 2.0 | 0.9 |
| D | flat | 2.0 | 1.3 |
| E | long | 3.0 | 1.5 |
| F | round | 2.7 | 1.5 |

Isomer A (Å):
6
Na4O2
Na      2.292      1.624      2.972
Na      0.598     -0.435      0.108
Na      1.405      1.851     -0.841
O       0.395      0.285     -1.899
O       1.603      1.132      1.168
Na     -0.330     -0.220     -3.686

Neighbours:
Na: 2 with 1 O, 2 with 2 O
O: 2 with 3 Na

Isomer B (Å):
Na (1.73, -0.45, 0.20); Na (-0.04, -2.66, -2.54); Na (-0.96, -0.66, 0.72); O (0.11, -1.18, -1.18); Na (-0.07, 1.06, -1.24); O (0.34, 1.04, 0.86)

Neighbours:
Na: 3 with 2 O, 1 with 1 O
O: 1 with 4 Na, 1 with 3 Na

Isomer C (Å):
atom,x,y,z
O,2.476,1.248,-3.039
Na,-0.295,-0.667,-0.010
Na,1.416,1.343,1.799
Na,0.987,2.156,-1.806
Na,2.962,0.074,-1.322
O,1.239,0.737,-0.186

Neighbours:
Na: 2 with 1 O, 2 with 2 O
O: 1 with 2 Na, 1 with 4 Na